## Calculated enthalpies of homolysis (isolated molecules, 298.15 K, machine-learned potential, ±2 kJ/mol)

### O=S(=O)(NCCl)c1cccc(S)c1

bond	radicals formed	enthalpy of homolysis (kJ/mol)
N-S	O=[S](=O)c1cccc(S)c1 + [NH]CCl	310
C-N	[NH]S(=O)(=O)c1cccc(S)c1 + [CH2]Cl	382
C-Cl	[CH2]NS(=O)(=O)c1cccc(S)c1 + [Cl]	337
C-S	O=[S](=O)NCCl + Sc1c[c]ccc1	358
C-S	O=S(=O)(NCCl)c1c[c]ccc1 + [SH]	369
N-H	O=S(=O)([N]CCl)c1cccc(S)c1 + [H]	440
C-H	O=S(=O)(N[CH]Cl)c1cccc(S)c1 + [H]	407
C-H	O=S(=O)(NCCl)c1[c]ccc(S)c1 + [H]	481
C-H	O=S(=O)(NCCl)c1c[c]cc(S)c1 + [H]	474
C-H	O=S(=O)(NCCl)c1cc[c]c(S)c1 + [H]	476
S-H	O=S(=O)(NCCl)c1cccc([S])c1 + [H]	342
C-H	O=S(=O)(NCCl)c1[c]c(S)ccc1 + [H]	479

### O=S(=O)(NCCl)c1ccccc1

bond	radicals formed	enthalpy of homolysis (kJ/mol)
N-S	O=[S](=O)c1ccccc1 + [NH]CCl	309
C-N	[NH]S(=O)(=O)c1ccccc1 + [CH2]Cl	371
C-Cl	[CH2]NS(=O)(=O)c1ccccc1 + [Cl]	336
C-S	O=[S](=O)NCCl + [c]1ccccc1	359
N-H	O=S(=O)([N]CCl)c1ccccc1 + [H]	439
C-H	O=S(=O)(N[CH]Cl)c1ccccc1 + [H]	401
C-H	O=S(=O)(NCCl)c1[c]cccc1 + [H]	480
C-H	O=S(=O)(NCCl)c1c[c]ccc1 + [H]	474
C-H	O=S(=O)(NCCl)c1cc[c]cc1 + [H]	473

### O=S(=O)(NCF)c1cccc(C(F)(F)F)c1

bond	radicals formed	enthalpy of homolysis (kJ/mol)
N-S	O=[S](=O)c1cccc(C(F)(F)F)c1 + [NH]CF	312
C-N	[NH]S(=O)(=O)c1cccc(C(F)(F)F)c1 + [CH2]F	400
C-F	[CH2]NS(=O)(=O)c1cccc(C(F)(F)F)c1 + [F]	468
C-S	O=[S](=O)NCF + FC(F)(F)c1c[c]ccc1	356
C-C	O=S(=O)(NCF)c1c[c]ccc1 + F[C](F)F	459
C-F	O=S(=O)(NCF)c1cccc([C](F)F)c1 + [F]	497
N-H	O=S(=O)([N]CF)c1cccc(C(F)(F)F)c1 + [H]	442
C-H	O=S(=O)(N[CH]F)c1cccc(C(F)(F)F)c1 + [H]	420
C-H	O=S(=O)(NCF)c1[c]ccc(C(F)(F)F)c1 + [H]	481
C-H	O=S(=O)(NCF)c1c[c]cc(C(F)(F)F)c1 + [H]	477
C-H	O=S(=O)(NCF)c1cc[c]c(C(F)(F)F)c1 + [H]	480
C-H	O=S(=O)(NCF)c1[c]c(C(F)(F)F)ccc1 + [H]	485

### O=S(=O)(NCF)c1cccc(C2CC2)c1

bond	radicals formed	enthalpy of homolysis (kJ/mol)
N-S	O=[S](=O)c1cccc(C2CC2)c1 + [NH]CF	306
C-N	[NH]S(=O)(=O)c1cccc(C2CC2)c1 + [CH2]F	395
C-F	[CH2]NS(=O)(=O)c1cccc(C2CC2)c1 + [F]	465
C-S	O=[S](=O)NCF + [c]1cccc(C2CC2)c1	358
C-C	O=S(=O)(NCF)c1c[c]ccc1 + [CH]1CC1	473
N-H	O=S(=O)([N]CF)c1cccc(C2CC2)c1 + [H]	441
C-H	O=S(=O)(N[CH]F)c1cccc(C2CC2)c1 + [H]	418
C-H	O=S(=O)(NCF)c1[c]ccc(C2CC2)c1 + [H]	480
C-H	O=S(=O)(NCF)c1c[c]cc(C2CC2)c1 + [H]	473
C-H	O=S(=O)(NCF)c1cc[c]c(C2CC2)c1 + [H]	474
C-H	O=S(=O)(NCF)c1cccc([C]2CC2)c1 + [H]	407
C-H	O=S(=O)(NCF)c1cccc(C2[CH]C2)c1 + [H]	449
C-H	O=S(=O)(NCF)c1[c]c(C2CC2)ccc1 + [H]	472

### O=S(=O)(NCF)c1cccc(CO)c1

bond	radicals formed	enthalpy of homolysis (kJ/mol)
N-S	O=[S](=O)c1cccc(CO)c1 + [NH]CF	310
C-N	[NH]S(=O)(=O)c1cccc(CO)c1 + [CH2]F	399
C-F	[CH2]NS(=O)(=O)c1cccc(CO)c1 + [F]	470
C-S	O=[S](=O)NCF + OCc1c[c]ccc1	360
C-C	O=S(=O)(NCF)c1c[c]ccc1 + [CH2]O	418
C-O	[CH2]c1cccc(S(=O)(=O)NCF)c1 + [OH]	342
N-H	O=S(=O)([N]CF)c1cccc(CO)c1 + [H]	441
C-H	O=S(=O)(N[CH]F)c1cccc(CO)c1 + [H]	418
C-H	O=S(=O)(NCF)c1[c]ccc(CO)c1 + [H]	480
C-H	O=S(=O)(NCF)c1c[c]cc(CO)c1 + [H]	474
C-H	O=S(=O)(NCF)c1cc[c]c(CO)c1 + [H]	473
C-H	O=S(=O)(NCF)c1cccc([CH]O)c1 + [H]	347
O-H	[O]Cc1cccc(S(=O)(=O)NCF)c1 + [H]	442
C-H	O=S(=O)(NCF)c1[c]c(CO)ccc1 + [H]	480

### O=S(=O)(NCF)c1cccc(Cl)c1

bond	radicals formed	enthalpy of homolysis (kJ/mol)
N-S	O=[S](=O)c1cccc(Cl)c1 + [NH]CF	310
C-N	[NH]S(=O)(=O)c1cccc(Cl)c1 + [CH2]F	399
C-F	[CH2]NS(=O)(=O)c1cccc(Cl)c1 + [F]	467
C-S	O=[S](=O)NCF + Clc1c[c]ccc1	356
C-Cl	O=S(=O)(NCF)c1c[c]ccc1 + [Cl]	404
N-H	O=S(=O)([N]CF)c1cccc(Cl)c1 + [H]	441
C-H	O=S(=O)(N[CH]F)c1cccc(Cl)c1 + [H]	419
C-H	O=S(=O)(NCF)c1[c]ccc(Cl)c1 + [H]	482
C-H	O=S(=O)(NCF)c1c[c]cc(Cl)c1 + [H]	475
C-H	O=S(=O)(NCF)c1cc[c]c(Cl)c1 + [H]	481
C-H	O=S(=O)(NCF)c1[c]c(Cl)ccc1 + [H]	486

### O=S(=O)(NCF)c1cccc(F)c1

bond	radicals formed	enthalpy of homolysis (kJ/mol)
N-S	O=[S](=O)c1cccc(F)c1 + [NH]CF	310
C-N	[NH]S(=O)(=O)c1cccc(F)c1 + [CH2]F	399
C-F	[CH2]NS(=O)(=O)c1cccc(F)c1 + [F]	467
C-S	O=[S](=O)NCF + Fc1c[c]ccc1	356
C-F	O=S(=O)(NCF)c1c[c]ccc1 + [F]	527
N-H	O=S(=O)([N]CF)c1cccc(F)c1 + [H]	441
C-H	O=S(=O)(N[CH]F)c1cccc(F)c1 + [H]	419
C-H	O=S(=O)(NCF)c1[c]ccc(F)c1 + [H]	483
C-H	O=S(=O)(NCF)c1c[c]cc(F)c1 + [H]	475
C-H	O=S(=O)(NCF)c1cc[c]c(F)c1 + [H]	484
C-H	O=S(=O)(NCF)c1[c]c(F)ccc1 + [H]	489

### O=S(=O)(NCF)c1cccc(S)c1

bond	radicals formed	enthalpy of homolysis (kJ/mol)
N-S	O=[S](=O)c1cccc(S)c1 + [NH]CF	309
C-N	[NH]S(=O)(=O)c1cccc(S)c1 + [CH2]F	409
C-F	[CH2]NS(=O)(=O)c1cccc(S)c1 + [F]	467
C-S	O=[S](=O)NCF + Sc1c[c]ccc1	358
C-S	O=S(=O)(NCF)c1c[c]ccc1 + [SH]	368
N-H	O=S(=O)([N]CF)c1cccc(S)c1 + [H]	440
C-H	O=S(=O)(N[CH]F)c1cccc(S)c1 + [H]	418
C-H	O=S(=O)(NCF)c1[c]ccc(S)c1 + [H]	482
C-H	O=S(=O)(NCF)c1c[c]cc(S)c1 + [H]	474
C-H	O=S(=O)(NCF)c1cc[c]c(S)c1 + [H]	474
S-H	O=S(=O)(NCF)c1cccc([S])c1 + [H]	341
C-H	O=S(=O)(NCF)c1[c]c(S)ccc1 + [H]	480